Calculated conformers (gas phase, atoms numbered as in the SMILES, hydrogens last, ±0.4 kJ/mol):

**CC[C@H]1CC[C@H]2[C@H](S(=O)(=O)c3ccncc3)C[C@@]3(NC)SCN[C@@]123**

conformer	shape	relative energy (kJ/mol)
1	C1-C2-C3-C4 65°; C6-C7-S8-O9 -65°; C7-S8-C11-C12 93°; C17-C18-N19-C20 66°	0.00
2	C1-C2-C3-C4 170°; C6-C7-S8-O9 -170°; C7-S8-C11-C12 -93°; C17-C18-N19-C20 66°	0.72
3	C1-C2-C3-C4 68°; C6-C7-S8-O9 175°; C7-S8-C11-C12 74°; C17-C18-N19-C20 164°	2.89
4	C1-C2-C3-C4 67°; C6-C7-S8-O9 69°; C7-S8-C11-C12 -80°; C17-C18-N19-C20 165°	5.08
5	C1-C2-C3-C4 67°; C6-C7-S8-O9 -53°; C7-S8-C11-C12 -107°; C17-C18-N19-C20 162°	5.17

**O/N=C/[C@H]1CCC[C@H](O)[C@H]1C(F)F**

conformer	shape	relative energy (kJ/mol)
1	H14-O1-N2-C3 -179°; N2-C3-C4-C5 -1°; C7-C8-O9-H24 58°; C8-C10-C11-F12 56°; C3 on C4 axial; O9 on C8 equatorial; C11 on C10 equatorial	0.00
2	H14-O1-N2-C3 -179°; N2-C3-C4-C5 116°; C7-C8-O9-H24 -174°; C8-C10-C11-F12 -72°; C3 on C4 axial; O9 on C8 equatorial; C11 on C10 equatorial	2.88
3	H14-O1-N2-C3 180°; N2-C3-C4-C5 -138°; C7-C8-O9-H24 58°; C8-C10-C11-F12 63°; C3 on C4 equatorial; O9 on C8 axial; C11 on C10 axial	5.82
4	H14-O1-N2-C3 179°; N2-C3-C4-C5 0°; C7-C8-O9-H24 64°; C8-C10-C11-F12 -48°; C3 on C4 equatorial; O9 on C8 axial; C11 on C10 axial	6.75
5	H14-O1-N2-C3 178°; N2-C3-C4-C5 -122°; C7-C8-O9-H24 62°; C8-C10-C11-F12 158°; C3 on C4 axial; O9 on C8 equatorial; C11 on C10 equatorial	7.66